**Heats of reaction (computed, isolated molecules, 298.15 K, machine-learned potential, ±0.8 kcal/mol)**

reaction: type | heat of reaction (kcal/mol)
COC(=O)C1CCC(C(C)=O)CC1 + O -> CC(=O)C1CCC(C(=O)O)CC1 + CO: hydrolysis of the C(=O)-O bond | 4.9
COC(=O)C1CCC(C(C)=O)CC1 + NO -> COC(=O)C1CCC(C(C)=NO)CC1 + O: oxime formation | -10.8
COC(=O)C1CCC(C(F)(F)F)CC1 + O -> CO + O=C(O)C1CCC(C(F)(F)F)CC1: hydrolysis of the C(=O)-O bond | 5.0
COC(=O)C1CCC(C(F)(F)F)CC1 + C -> CC1CCC(C(F)(F)F)CC1 + COC=O: exchange of groups with methane | 8.4